# Tautomeric equilibria (computed, isolated molecules, 298.15 K, ±1.9 kJ/mol)

tautomer A                  tautomer B                  ΔH (A to B) (kJ/mol)  ΔG (A to B) (kJ/mol)  B at equilibrium (%)
C#CC1CCN(N(C)C)C(=O)C1      C#CC1C=C(O)N(N(C)C)CC1      80                    83                    <1
CC(=O)CNCC(C)(C)C           C=C(O)CNCC(C)(C)C           39                    43                    <1
CC(=O)CNCC(C)(C)C           CC(O)=CNCC(C)(C)C           26                    29                    <1
CC(=O)N1CCC(C=O)C1          C=C(O)N1CCC(=CO)C1          135                   137                   <1
CC(=O)N1CCC(C=O)C1          C=C(O)N1CCC(C=O)C1          103                   103                   <1
CC(=O)N1CCC(C=O)C1          CC(=O)N1CCC(=CO)C1          36                    35                    <1
CS(=O)(=O)N1CC(S)CC1=O      CS(=O)(=O)N1CC(S)C=C1O      69                    70                    <1
C[Si](C)(C)C(CC(F)F)C(=O)O  C[Si](C)(C)C(CC(F)F)=C(O)O  88                    90                    <1
O=C(C[SiH3])SCF             OC(=C[SiH3])SCF             72                    73                    <1
OC1CN=NN1                   OC1CNN=N1                   15                    12                    <1